# Conformers, calculated (gas phase, atoms numbered as in the SMILES, hydrogens last, machine-learned potential, ±0.1 kcal/mol)

## C#C[C@@H]1Cc2ccccc2C[C@H]1[C@@H](C)n1nnnc1CO

{"conformer": "1", "shape": "C11-C12-C13-C14 -168°; C12-C13-N15-N16 -61°; N18-C19-C20-O21 -114°; C19-C20-O21-H39 67°", "relative_energy_kcal_per_mol": 0.00}
{"conformer": "2", "shape": "C11-C12-C13-C14 -47°; C12-C13-N15-N16 -53°; N18-C19-C20-O21 17°; C19-C20-O21-H39 -20°; hydrogen bond O21-H···N18 2.18 Å", "relative_energy_kcal_per_mol": 1.19}
{"conformer": "3", "shape": "C11-C12-C13-C14 -45°; C12-C13-N15-N16 -44°; N18-C19-C20-O21 141°; C19-C20-O21-H39 -46°", "relative_energy_kcal_per_mol": 1.67}
{"conformer": "4", "shape": "C11-C12-C13-C14 -169°; C12-C13-N15-N16 -59°; N18-C19-C20-O21 29°; C19-C20-O21-H39 -33°; hydrogen bond O21-H···N18 2.27 Å", "relative_energy_kcal_per_mol": 1.67}
{"conformer": "5", "shape": "C11-C12-C13-C14 -178°; C12-C13-N15-N16 122°; N18-C19-C20-O21 -91°; C19-C20-O21-H39 63°", "relative_energy_kcal_per_mol": 3.27}

## C#C[C@@H]1Cc2nc(C)sc2[C@@H]2C[C@H](N(C)CN(C)C)CC[C@H]12

{"conformer": "1", "shape": "C12-C13-N14-C15 75°; C13-N14-C16-N17 169°; N14-C16-N17-C18 172°; C10 on C11 axial; N14 on C13 axial; C3 on C22 equatorial", "relative_energy_kcal_per_mol": 0.00}
{"conformer": "2", "shape": "C12-C13-N14-C15 -59°; C13-N14-C16-N17 -60°; N14-C16-N17-C18 171°", "relative_energy_kcal_per_mol": 3.62}
{"conformer": "3", "shape": "C12-C13-N14-C15 -57°; C13-N14-C16-N17 -160°; N14-C16-N17-C18 67°", "relative_energy_kcal_per_mol": 3.66}
{"conformer": "4", "shape": "C12-C13-N14-C15 -50°; C13-N14-C16-N17 164°; N14-C16-N17-C18 171°", "relative_energy_kcal_per_mol": 3.85}
{"conformer": "5", "shape": "C12-C13-N14-C15 168°; C13-N14-C16-N17 159°; N14-C16-N17-C18 171°", "relative_energy_kcal_per_mol": 4.07}

## C#C[C@@H]1Cc2nc(C)sc2[C@H]2C[C@@H](N(C)CN(C)C)CC[C@@H]12

{"conformer": "1", "shape": "C12-C13-N14-C15 77°; C13-N14-C16-N17 68°; N14-C16-N17-C18 -170°; C10 on C11 equatorial; N14 on C13 equatorial; C3 on C22 axial", "relative_energy_kcal_per_mol": 0.00}
{"conformer": "2", "shape": "C12-C13-N14-C15 67°; C13-N14-C16-N17 158°; N14-C16-N17-C18 -67°; C10 on C11 equatorial; N14 on C13 equatorial; C3 on C22 axial", "relative_energy_kcal_per_mol": 0.15}
{"conformer": "3", "shape": "C12-C13-N14-C15 159°; C13-N14-C16-N17 159°; N14-C16-N17-C18 -69°; C10 on C11 equatorial; N14 on C13 equatorial; C3 on C22 axial", "relative_energy_kcal_per_mol": 0.86}
{"conformer": "4", "shape": "C12-C13-N14-C15 -63°; C13-N14-C16-N17 93°; N14-C16-N17-C18 -172°; C10 on C11 equatorial; N14 on C13 equatorial; C3 on C22 axial", "relative_energy_kcal_per_mol": 1.96}
{"conformer": "5", "shape": "C12-C13-N14-C15 76°; C13-N14-C16-N17 66°; N14-C16-N17-C18 -170°", "relative_energy_kcal_per_mol": 4.27}